## Calculated conformers of CSc1ccc(C(F)(F)F)nc1 (isolated molecules, atoms numbered as in the SMILES, hydrogens last, ±0.4 kJ/mol)

conformer	shape	ΔE (kJ/mol)
1	C1-S2-C3-C4 2°; C5-C6-C7-F8 121°	0.0
2	C1-S2-C3-C4 180°; C5-C6-C7-F8 123°	0.1